Calculated interaction energies of CO/C=C/P and ammonia (N), C···N (isolated molecules, molecules kept rigid in the shapes that they have in contact, zero with the same shapes far apart, ±0.4 kJ/mol)

distance (Å): interaction energy (kJ/mol)
2.95: -7
3.15: -12
3.35: -14
3.55: -13
3.75: -11
4.05: -9
4.35: -7
4.85: -4
5.35: -2
6.35: -1
7.35: -1
9.35: 0